Calculated tautomers (gas phase, 298.15 K, ±1.5 kJ/mol)

{"tautomer_a": "O=C(C=CO)NCO", "tautomer_b": "O=CCC(=O)NCO", "delta_h_a_to_b_kj_per_mol": 10, "delta_g_a_to_b_kj_per_mol": 6, "b_at_equilibrium": 7}
{"tautomer_a": "O=CC=C(O)NCO", "tautomer_b": "O=CCC(=O)NCO", "delta_h_a_to_b_kj_per_mol": -15, "delta_g_a_to_b_kj_per_mol": -18, "b_at_equilibrium": ">99"}
{"tautomer_a": "O=CCC(O)=NCO", "tautomer_b": "O=CCC(=O)NCO", "delta_h_a_to_b_kj_per_mol": -62, "delta_g_a_to_b_kj_per_mol": -63, "b_at_equilibrium": ">99"}
{"tautomer_a": "OC=CC(O)=NCO", "tautomer_b": "O=CCC(=O)NCO", "delta_h_a_to_b_kj_per_mol": -45, "delta_g_a_to_b_kj_per_mol": -51, "b_at_equilibrium": ">99"}
{"tautomer_a": "O=CCC(=O)NC=[N+]([O-])O", "tautomer_b": "O=CCC(=O)NC[N+](=O)[O-]", "delta_h_a_to_b_kj_per_mol": -46, "delta_g_a_to_b_kj_per_mol": -45, "b_at_equilibrium": ">99"}
{"tautomer_a": "O=CC=C(O)NC=[N+]([O-])O", "tautomer_b": "O=CCC(=O)NC[N+](=O)[O-]", "delta_h_a_to_b_kj_per_mol": -71, "delta_g_a_to_b_kj_per_mol": -76, "b_at_equilibrium": ">99"}
{"tautomer_a": "[O-][N+](O)=CN=C(O)C=CO", "tautomer_b": "O=CCC(=O)NC[N+](=O)[O-]", "delta_h_a_to_b_kj_per_mol": -63, "delta_g_a_to_b_kj_per_mol": -70, "b_at_equilibrium": ">99"}
{"tautomer_a": "O=CC=C(O)NC[N+](=O)[O-]", "tautomer_b": "O=CCC(=O)NC[N+](=O)[O-]", "delta_h_a_to_b_kj_per_mol": -18, "delta_g_a_to_b_kj_per_mol": -23, "b_at_equilibrium": ">99"}
{"tautomer_a": "OC=CC(O)=NC[SiH3]", "tautomer_b": "O=CCC(=O)NC[SiH3]", "delta_h_a_to_b_kj_per_mol": -45, "delta_g_a_to_b_kj_per_mol": -50, "b_at_equilibrium": ">99"}
{"tautomer_a": "O=C(C=CO)NC[SiH3]", "tautomer_b": "O=CCC(=O)NC[SiH3]", "delta_h_a_to_b_kj_per_mol": -27, "delta_g_a_to_b_kj_per_mol": -27, "b_at_equilibrium": ">99"}
{"tautomer_a": "O=CC=C(O)NC[SiH3]", "tautomer_b": "O=CCC(=O)NC[SiH3]", "delta_h_a_to_b_kj_per_mol": -15, "delta_g_a_to_b_kj_per_mol": -20, "b_at_equilibrium": ">99"}
{"tautomer_a": "O=CCC(O)=NC[SiH3]", "tautomer_b": "O=CCC(=O)NC[SiH3]", "delta_h_a_to_b_kj_per_mol": -51, "delta_g_a_to_b_kj_per_mol": -53, "b_at_equilibrium": ">99"}